## Isomers (computed, gas phase, 298.15 K, from a machine-learned potential, ±1.3 kJ/mol)

### C16H27NO3

isomer: enthalpy above the lowest of these (kJ/mol)
C#C[C@H]1CC[C@H]2[C@@H](CCO1)C[C@](O)(N(C)C)C[C@H]2OC: 0.0
C#C[C@H]1CC[C@H]2[C@H](CCO1)C[C@](O)(N(C)C)C[C@H]2OC: 0.9
C#C[C@H]1CC[C@H]2[C@@H](CCO1)C[C@@](O)(N(C)C)C[C@@H]2OC: 6.1
C#C[C@H]1CC[C@H]2[C@H](CCO1)C[C@@](O)(N(C)C)C[C@H]2OC: 11.2

### C12H25BN2O4S

OC[C@H]1CCOCC[C@H]1CN(B(O)O)[C@@H]1CCNCS1: 0.0
OC[C@H]1CCOCC[C@@H]1CN(B(O)O)[C@H]1CCNCS1: 1.9
OC[C@H]1CCOCC[C@@H]1CN(B(O)O)[C@@H]1CCNCS1: 4.0
OC[C@H]1CCOCC[C@H]1CN(B(O)O)[C@H]1CCNCS1: 26.8

### C14H17F4N3O3

CO[C@]1(OC(F)(F)F)C[C@H](/C=N/c2ccnnc2)CC[C@@](O)(F)C1: 0.0
CO[C@]1(OC(F)(F)F)C[C@H](/C=N/c2ccnnc2)CC[C@](O)(F)C1: 6.0
CO[C@]1(OC(F)(F)F)C[C@H](/C=N\c2ccnnc2)CC[C@@](O)(F)C1: 19.9
CO[C@]1(OC(F)(F)F)C[C@H](/C=N\c2ccnnc2)CC[C@](O)(F)C1: 22.0

### C5H11NO

CC/C=N/CCO: 0.0
C[C@H](CN)[C@@H]1CO1: 61.6

### C5H10N2S2

S[C@]12CCN[C@H]1NCS2: 0.0
S[C@]12CCN[C@@H]1NCS2: 43.7

### C13H16O2

O=C(O)C[C@H]1CC[C@@H]1Cc1ccccc1: 0.0
O=C(O)C[C@H]1CC[C@H]1Cc1ccccc1: 7.3